## Reaction enthalpies from bond strengths, computed (gas phase, 298.15 K, bond dissociation enthalpies in kcal/mol, ±0.5 kcal/mol)

C=C(OC(C)=O)C1CC1 + ClCl (chlorine) -> Cl (hydrogen chloride) + C=C(OC(C)=O)C1(Cl)CC1: ΔH -27.8 kcal/mol
  broken: H-C in C=C(OC(C)=O)C1CC1 96.5, Cl-Cl in ClCl (chlorine) 57.8
  formed: H-Cl in Cl (hydrogen chloride) 103.0, C-Cl in C=C(OC(C)=O)C1(Cl)CC1 79.1

CSc1nc(Cl)co1 + C (methane) -> CCl (chloromethane) + CSc1ncco1: ΔH 2.3 kcal/mol
  broken: Cl-C in CSc1nc(Cl)co1 100.2, C-H in C (methane) 104.7
  formed: Cl-C in CCl (chloromethane) 83.6, C-H in CSc1ncco1 119.0

C=Cc1cnns1 + [H][H] (hydrogen) -> c1csnn1 + C=C (ethylene): ΔH -3.2 kcal/mol
  broken: C-C in C=Cc1cnns1 122.2, H-H in [H][H] (hydrogen) 104.1
  formed: C-H in c1csnn1 119.0, C-H in C=C (ethylene) 110.5